**Geometry of CCN1CC[C@H](C(C)(C)CNC(=O)[C@@H]2CCNC2)[C@H](F)C1, C16H30FN3O, calculated (gas phase, Å, at the energy minimum)**

51
C16H30FN3O
N -0.15 1.05 1.64
C -0.83 0.74 2.77
C -0.35 0.16 5.16
H -1.75 -1.55 2.89
H -0.96 2.99 -1.89
H 0.88 -0.39 3.42
H 2.80 -2.36 -3.28
H 4.51 -0.57 -3.49
F 1.18 2.06 -2.16
H -2.46 -2.30 5.05
C -0.93 -1.62 3.61
H -1.63 -0.68 -2.58
H -2.95 -0.06 -1.00
C -1.77 2.36 -1.53
H -3.18 1.03 0.36
H -0.80 -2.43 5.62
H 1.60 1.16 -0.44
C -1.49 -1.82 5.04
H -2.29 1.94 -2.39
N 1.66 -0.58 -3.33
H -0.73 0.61 -3.36
H 3.10 0.40 -2.19
H 0.14 2.63 0.32
C 3.91 -0.85 -4.35
O -1.93 1.21 3.03
C -0.17 -0.27 3.68
H -1.44 2.54 1.11
H 2.29 -0.93 -1.34
C -0.22 0.33 -1.28
C -0.66 1.95 0.63
H -2.34 -0.00 5.24
H 4.50 -1.54 -4.95
C 2.14 -0.10 -2.06
C -2.45 0.41 -0.15
H -0.28 -2.43 3.29
H 0.50 -0.20 5.74
N -1.55 -0.50 5.65
H 3.71 0.04 -4.94
C 2.60 -1.51 -3.95
H 0.76 0.63 1.52
C 0.36 -1.21 -3.18
C 1.19 0.89 -1.41
C -0.66 -0.21 -2.65
H 0.41 -2.08 -2.49
H -2.14 -0.38 0.54
H -0.11 -0.54 -0.62
H -0.42 1.24 5.28
H 0.04 -1.58 -4.15
C -1.26 1.25 -0.60
H 2.12 -1.91 -4.84
H -2.48 2.99 -0.99

Rotational constants (GHz): 0.549, 0.138, 0.126